Calculated enthalpies of isomers (gas phase, 298.15 K):

C7H9BrO2 (±0.009 eV):

isomer: relative enthalpy (eV)
O=C(O)[C@H]1C=CCC[C@@H]1Br: 0.000
O=C(O)[C@H]1C=CCC[C@H]1Br: 0.023

C7H7BO2S (±0.02 eV):

CC#Cc1ccc(B(O)O)s1: 0.000
OB(O)C#CCc1cccs1: 0.184
C#CCc1ccc(B(O)O)s1: 0.326

C8H16ClNS (±0.009 eV):

CS[C@]1(N(C)C)CC[C@@H](Cl)C1: 0.000
CS[C@]1(N(C)C)CC[C@H](Cl)C1: 0.017

C12H19BO6S2 (±0.013 eV):

O=C(O)[C@]12OCC[C@H]1[C@@H](S)C[C@H]1CC[C@H](B(O)O)S[C@@H]1O2: 0.000
O=C(O)[C@]12OCC[C@H]1[C@@H](S)C[C@H]1CC[C@@H](B(O)O)S[C@H]1O2: 0.005
O=C(O)[C@]12OCC[C@H]1[C@@H](S)C[C@H]1CC[C@@H](B(O)O)S[C@@H]1O2: 0.012
O=C(O)[C@]12OCC[C@H]1[C@@H](S)C[C@H]1CC[C@H](B(O)O)S[C@H]1O2: 0.166

C14H13NO2 (±0.012 eV):

CC#C[C@H]1C(=O)NC(=O)[C@@H]1c1ccc(C)cc1: 0.000
CC#C[C@H]1C(=O)NC(=O)[C@H]1c1ccc(C)cc1: 0.048

C16H15N (±0.012 eV):

C#CC[C@H]1CCC=C[C@@H]1c1ccc(C#N)cc1: 0.000
C#CC[C@H]1CCC=C[C@H]1c1ccc(C#N)cc1: 0.046